## Computed reaction enthalpies from bond strengths (isolated molecules, 298.15 K, bond dissociation enthalpies in kJ/mol, machine-learned potential, ±2 kJ/mol)

O=C(CCl)OCCl + hydrogen peroxide, OO -> O=C(OCCl)C(O)Cl + water, O
Broken: C-H in O=C(CCl)OCCl 380.6, O-O in hydrogen peroxide, OO 209.5
Formed: C-O in O=C(OCCl)C(O)Cl 376.6, H-O in water, O 496.4
ΔH = 590.1 - 873.0 = -282.9 kJ/mol